Geometry, calculated (gas phase, Å, at the energy minimum)

19
C6H10ClFO
Cl -2.019 1.232 0.516
C -1.537 1.163 -1.214
H -0.899 2.022 -1.395
H -1.338 -0.979 -1.085
H -0.059 0.235 2.779
C -0.849 -0.139 -1.575
C 1.048 0.088 0.154
H 0.720 1.078 0.473
C 0.636 -0.185 -1.276
H 1.631 -0.241 2.834
H 0.363 -1.444 3.199
C 0.547 -0.953 1.130
O 0.117 -2.022 0.751
H 1.028 -1.149 -1.595
H -0.955 -0.279 -2.652
C 0.628 -0.589 2.586
H -2.460 1.283 -1.771
H 2.140 0.090 0.207
F 1.259 0.789 -2.068
SMILES: CC(=O)C[C@H](F)CCCl